Effects of one substituent, calculated (isolated molecules, 298.15 K, ±0.5 kcal/mol)

Bond dissociation enthalpy:

substituent      molecule                    product                             bond dissociation enthalpy (kcal/mol)
trimethylsilyl   CC(C)c1ccc([Si](C)(C)C)s1   CC(C)c1c[c]c([Si](C)(C)C)s1 + [H]   113.8
tert-butyl       CC(C)c1ccc(C(C)(C)C)s1      CC(C)c1c[c]c(C(C)(C)C)s1 + [H]      114.5
ethyl            CCc1ccc(C(C)C)s1            CCc1[c]cc(C(C)C)s1 + [H]            115.0
methyl           Cc1ccc(C(C)C)s1             Cc1[c]cc(C(C)C)s1 + [H]             115.1
cyclopropyl      CC(C)c1ccc(C2CC2)s1         CC(C)c1c[c]c(C2CC2)s1 + [H]         115.2
H                CC(C)c1cccs1                CC(C)c1c[c]cs1 + [H]                115.2
amino            CC(C)c1ccc(N)s1             CC(C)c1c[c]c(N)s1 + [H]             115.8
formyl           CC(C)c1ccc(C=O)s1           CC(C)c1c[c]c(C=O)s1 + [H]           115.8
mercapto         CC(C)c1ccc(S)s1             CC(C)c1c[c]c(S)s1 + [H]             116.0
hydroxy          CC(C)c1ccc(O)s1             CC(C)c1c[c]c(O)s1 + [H]             116.2
bromo            CC(C)c1ccc(Br)s1            CC(C)c1c[c]c(Br)s1 + [H]            116.6
trifluoromethyl  CC(C)c1ccc(C(F)(F)F)s1      CC(C)c1c[c]c(C(F)(F)F)s1 + [H]      116.7
cyano            CC(C)c1ccc(C#N)s1           CC(C)c1c[c]c(C#N)s1 + [H]           116.8
chloro           CC(C)c1ccc(Cl)s1            CC(C)c1c[c]c(Cl)s1 + [H]            116.9
methylsulfonyl   CC(C)c1ccc(S(C)(=O)=O)s1    CC(C)c1c[c]c(S(C)(=O)=O)s1 + [H]    117.1
nitro            CC(C)c1ccc([N+](=O)[O-])s1  CC(C)c1c[c]c([N+](=O)[O-])s1 + [H]  118.1

Deprotonation enthalpy:

substituent      molecule                          product                               deprotonation enthalpy (kcal/mol)
nitro            C#Cc1cccc(C(=O)OC[N+](=O)[O-])c1  C#Cc1cccc(C(=O)O[CH-][N+](=O)[O-])c1  348.7
formyl           C#Cc1cccc(C(=O)OCC=O)c1           C#Cc1cccc(C(=O)O[CH-]C=O)c1           351.1
acetyl           C#Cc1cccc(C(=O)OCC(C)=O)c1        C#Cc1cccc(C(=O)O[CH-]C(C)=O)c1        355.1
carboxy          C#Cc1cccc(C(=O)OCC(=O)O)c1        C#Cc1cccc(C(=O)O[CH-]C(=O)O)c1        357.8
methylsulfonyl   C#Cc1cccc(C(=O)OCS(C)(=O)=O)c1    C#Cc1cccc(C(=O)O[CH-]S(C)(=O)=O)c1    358.1
cyano            C#Cc1cccc(C(=O)OCC#N)c1           C#Cc1cccc(C(=O)O[CH-]C#N)c1           359.0
methoxycarbonyl  C#Cc1cccc(C(=O)OCC(=O)OC)c1       C#Cc1cccc(C(=O)O[CH-]C(=O)OC)c1       360.3
carbamoyl        C#Cc1cccc(C(=O)OCC(N)=O)c1        C#Cc1cccc(C(=O)O[CH-]C(N)=O)c1        363.6